**Bond lengths and angles (calculated, gas phase, atoms numbered as in the SMILES, hydrogens last)**

CCO[C@H]1CN[C@H](OC)C1

bond	length (Å)
C1-C2	1.509
C2-O3	1.413
O3-C4	1.415
C4-C5	1.533
C5-N6	1.464
N6-C7	1.436
C7-O8	1.429
O8-C9	1.407
C7-C10	1.515
C10-C4	1.542
C1-H11	1.088
C1-H12	1.088
C1-H13	1.089
C2-H14	1.096
C2-H15	1.097
C4-H16	1.094
C5-H17	1.093
C5-H18	1.088
N6-H19	1.009
C7-H20	1.094
C9-H21	1.086
C9-H22	1.094
C9-H23	1.095
C10-H24	1.089
C10-H25	1.087

angle	value (degrees)
C1-C2-O3	108.2
C2-O3-C4	112.4
O3-C4-C5	108.7
O3-C4-C10	113.2
C5-C4-C10	104.8
C4-C5-N6	103.9
C5-N6-C7	106.7
N6-C7-O8	115.3
N6-C7-C10	102.1
O8-C7-C10	106.3
C7-O8-C9	112.9
C7-C10-C4	103.7

CCO[C@H]1CN[C@@H](OC)C1

bond	length (Å)
C1-C2	1.509
C2-O3	1.413
O3-C4	1.410
C4-C5	1.522
C5-N6	1.462
N6-C7	1.433
C7-O8	1.428
O8-C9	1.408
C7-C10	1.534
C10-C4	1.545
C1-H11	1.089
C1-H12	1.088
C1-H13	1.088
C2-H14	1.097
C2-H15	1.096
C4-H16	1.095
C5-H17	1.094
C5-H18	1.087
N6-H19	1.010
C7-H20	1.094
C9-H21	1.095
C9-H22	1.086
C9-H23	1.094
C10-H24	1.088
C10-H25	1.089

angle	value (degrees)
C1-C2-O3	108.3
C2-O3-C4	112.6
O3-C4-C5	109.2
O3-C4-C10	114.4
C5-C4-C10	104.1
C4-C5-N6	101.8
C5-N6-C7	106.3
N6-C7-O8	109.4
N6-C7-C10	103.5
O8-C7-C10	111.8
C7-O8-C9	112.5
C7-C10-C4	104.8

CCO[C@H]1CN[C@@H]1C(=O)CNC

bond	length (Å)
C1-C2	1.516
C2-O3	1.428
O3-C4	1.388
C4-C5	1.529
C5-N6	1.485
N6-C7	1.476
C7-C8	1.505
C8=O9	1.214
C8-C10	1.507
C10-N11	1.440
N11-C12	1.450
C7-C4	1.560
C1-H13	1.089
C1-H14	1.089
C1-H15	1.089
C2-H16	1.094
C2-H17	1.087
C4-H18	1.093
C5-H19	1.091
C5-H20	1.087
N6-H21	1.011
C7-H22	1.093
C10-H23	1.092
C10-H24	1.105
N11-H25	1.011
C12-H26	1.090
C12-H27	1.088
C12-H28	1.098

angle	value (degrees)
C1-C2-O3	113.6
C2-O3-C4	113.7
O3-C4-C5	114.4
O3-C4-C7	118.2
C5-C4-C7	86.1
C4-C5-N6	88.6
C5-N6-C7	90.9
N6-C7-C8	117.0
N6-C7-C4	87.7
C8-C7-C4	115.8
C7-C8-O9	120.6
C7-C8-C10	117.6
O9-C8-C10	121.8
C8-C10-N11	111.1

CCO[C@H]1CN[C@]2(Cl)CCCO[C@H]2[C@@H]2CCC[C@H](O)[C@H]21

bond	length (Å)
C1-C2	1.514
C2-O3	1.427
O3-C4	1.431
C4-C5	1.521
C5-N6	1.461
N6-C7	1.418
C7-Cl8	1.866
C7-C9	1.524
C9-C10	1.522
C10-C11	1.517
C11-O12	1.418
O12-C13	1.409
C13-C14	1.533
C14-C15	1.537
C15-C16	1.523
C16-C17	1.535
C17-C18	1.523
C18-O19	1.418
C18-C20	1.533
C20-C4	1.540
C13-C7	1.540
C20-C14	1.553
C1-H21	1.090
C1-H22	1.089
C1-H23	1.088
C2-H24	1.090
C2-H25	1.092
C4-H26	1.089
C5-H27	1.092
C5-H28	1.089
N6-H29	1.009
C9-H30	1.091
C9-H31	1.093
C10-H32	1.089
C10-H33	1.091
C11-H34	1.088
C11-H35	1.098
C13-H36	1.101
C14-H37	1.091
C15-H38	1.092
C15-H39	1.086
C16-H40	1.093
C16-H41	1.089
C17-H42	1.091
C17-H43	1.090
C18-H44	1.095
O19-H45	0.964
C20-H46	1.095

angle	value (degrees)
C1-C2-O3	110.7
C2-O3-C4	118.1
O3-C4-C5	110.2
O3-C4-C20	114.4
C5-C4-C20	114.2
C4-C5-N6	112.4
C5-N6-C7	118.6
N6-C7-Cl8	111.4
N6-C7-C9	109.7
N6-C7-C13	113.0
Cl8-C7-C9	106.0
Cl8-C7-C13	107.5
C9-C7-C13	109.0
C7-C9-C10	111.9

CCO[C@H]1CN[C@]2(Cl)CCCO[C@@H]2[C@@H]2CCC[C@H](O)[C@@H]21

bond	length (Å)
C1-C2	1.516
C2-O3	1.425
O3-C4	1.432
C4-C5	1.522
C5-N6	1.458
N6-C7	1.404
C7-Cl8	1.905
C7-C9	1.516
C9-C10	1.529
C10-C11	1.531
C11-O12	1.419
O12-C13	1.420
C13-C14	1.533
C14-C15	1.530
C15-C16	1.528
C16-C17	1.527
C17-C18	1.524
C18-O19	1.416
C18-C20	1.540
C20-C4	1.528
C13-C7	1.553
C20-C14	1.540
C1-H21	1.089
C1-H22	1.090
C1-H23	1.089
C2-H24	1.089
C2-H25	1.093
C4-H26	1.093
C5-H27	1.094
C5-H28	1.089
N6-H29	1.009
C9-H30	1.091
C9-H31	1.090
C10-H32	1.089
C10-H33	1.089
C11-H34	1.087
C11-H35	1.092
C13-H36	1.095
C14-H37	1.096
C15-H38	1.090
C15-H39	1.091
C16-H40	1.094
C16-H41	1.090
C17-H42	1.093
C17-H43	1.090
C18-H44	1.095
O19-H45	0.964
C20-H46	1.096

angle	value (degrees)
C1-C2-O3	112.7
C2-O3-C4	114.5
O3-C4-C5	108.4
O3-C4-C20	107.5
C5-C4-C20	112.4
C4-C5-N6	111.4
C5-N6-C7	117.4
N6-C7-Cl8	108.7
N6-C7-C9	111.3
N6-C7-C13	113.5
Cl8-C7-C9	105.4
Cl8-C7-C13	106.5
C9-C7-C13	111.0
C7-C9-C10	112.4

CCO[C@H]1CN[C@]2(S(C)(=O)=O)[C@H](OC)SCC[C@@H]2[C@H]1O

bond	length (Å)
C1-C2	1.509
C2-O3	1.417
O3-C4	1.404
C4-C5	1.513
C5-N6	1.455
N6-C7	1.418
C7-S8	1.911
S8-C9	1.773
S8=O10	1.447
S8=O11	1.440
C7-C12	1.539
C12-O13	1.402
O13-C14	1.423
C12-S15	1.813
S15-C16	1.800
C16-C17	1.514
C17-C18	1.542
C18-C19	1.557
C19-O20	1.401
C19-C4	1.543
C18-C7	1.556
C1-H21	1.089
C1-H22	1.088
C1-H23	1.088
C2-H24	1.098
C2-H25	1.092
C4-H26	1.099
C5-H27	1.097
C5-H28	1.088
N6-H29	1.008
C9-H30	1.082
C9-H31	1.086
C9-H32	1.088
C12-H33	1.093
C14-H34	1.090
C14-H35	1.086
C14-H36	1.092
C16-H37	1.088
C16-H38	1.092
C17-H39	1.091
C17-H40	1.092
C18-H41	1.095
C19-H42	1.092
O20-H43	0.967

angle	value (degrees)
C1-C2-O3	107.7
C2-O3-C4	114.1
O3-C4-C5	106.5
O3-C4-C19	113.2
C5-C4-C19	111.9
C4-C5-N6	108.2
C5-N6-C7	117.1
N6-C7-S8	111.5
N6-C7-C12	110.7
N6-C7-C18	111.7
S8-C7-C12	101.8
S8-C7-C18	107.6
C12-C7-C18	113.0
C7-S8-C9	106.6